Isomers (computed, isolated molecules, 298.15 K, from a machine-learned potential, ±1.1 kJ/mol):

C7H11NO4:

isomer: enthalpy above the lowest of these (kJ/mol)
- CO/C(C[C@H]1CO1)=N\CC(=O)O: 13.2
- CO/C(C[C@H]1CO1)=N/CC(=O)O: 0.0

C17H21N5OS:

- C=CC[C@H](c1cc(SC)nnc1/C=N\c1ccon1)[C@@H]1CCNC1: 19.0
- C=CC[C@H](c1cc(SC)nnc1/C=N\c1ccon1)[C@H]1CCNC1: 14.3
- C=CC[C@H](c1cc(SC)nnc1/C=N/c1ccon1)[C@H]1CCNC1: 1.1
- C=CC[C@H](c1cc(SC)nnc1/C=N/c1ccon1)[C@@H]1CCNC1: 0.0

C17H20N2O:

- CC[C@H]1CC[C@@H](C=O)c2cc3c(nc21)CC[C@H](C#N)C3: 1.4
- CC[C@H]1CC[C@H](C=O)c2cc3c(nc21)CC[C@@H](C#N)C3: 0.2
- CC[C@H]1CC[C@H](C=O)c2cc3c(nc21)CC[C@H](C#N)C3: 0.1
- CC[C@H]1CC[C@@H](C=O)c2cc3c(nc21)CC[C@@H](C#N)C3: 0.0

C5H8O2S:

- CS[C@H]1O[C@H]1C(C)=O: 2.9
- CS[C@H]1O[C@@H]1C(C)=O: 0.0